## Electron affinities of radicals, computed (gas phase, 298.15 K, ±2 kJ/mol)

radical: anion, electron affinity (kJ/mol)
- [C]#CC1CCCC(Br)O1: [C-]#CC1CCCC(Br)O1, 325.6